Bond dissociation enthalpies (calculated, isolated molecules, 298.15 K, from a machine-learned potential, ±0.5 kcal/mol)

CCC(=O)SCc1ccccc1:

{"bond": "C-H", "radicals_formed": "CCC(=O)SCc1cc[c]cc1 + hydrogen atom ([H])", "bond_dissociation_enthalpy_kcal_per_mol": 112.8}
{"bond": "C-H", "radicals_formed": "CCC(=O)SCc1[c]cccc1 + hydrogen atom ([H])", "bond_dissociation_enthalpy_kcal_per_mol": 112.7}
{"bond": "C-H", "radicals_formed": "CCC(=O)SCc1c[c]ccc1 + hydrogen atom ([H])", "bond_dissociation_enthalpy_kcal_per_mol": 112.5}
{"bond": "C-H", "radicals_formed": "[CH2]CC(=O)SCc1ccccc1 + hydrogen atom ([H])", "bond_dissociation_enthalpy_kcal_per_mol": 101.8}
{"bond": "C-C", "radicals_formed": "[CH2]SC(=O)CC + phenyl radical ([c]1ccccc1)", "bond_dissociation_enthalpy_kcal_per_mol": 97.3}
{"bond": "C-H", "radicals_formed": "C[CH]C(=O)SCc1ccccc1 + hydrogen atom ([H])", "bond_dissociation_enthalpy_kcal_per_mol": 91.7}
{"bond": "C-C", "radicals_formed": "methyl radical ([CH3]) + [CH2]C(=O)SCc1ccccc1", "bond_dissociation_enthalpy_kcal_per_mol": 85.1}
{"bond": "C-H", "radicals_formed": "CCC(=O)S[CH]c1ccccc1 + hydrogen atom ([H])", "bond_dissociation_enthalpy_kcal_per_mol": 85.1}
{"bond": "C-C", "radicals_formed": "ethyl radical ([CH2]C) + O=[C]SCc1ccccc1", "bond_dissociation_enthalpy_kcal_per_mol": 82.9}
{"bond": "C-S", "radicals_formed": "CC[C]=O + [S]Cc1ccccc1", "bond_dissociation_enthalpy_kcal_per_mol": 76.5}
{"bond": "C-S", "radicals_formed": "CCC(=O)[S] + benzyl radical ([CH2]c1ccccc1)", "bond_dissociation_enthalpy_kcal_per_mol": 65.5}

CCCC(=O)SC:

{"bond": "C-H", "radicals_formed": "[CH2]CCC(=O)SC + hydrogen atom ([H])", "bond_dissociation_enthalpy_kcal_per_mol": 101.8}
{"bond": "C-H", "radicals_formed": "C[CH]CC(=O)SC + hydrogen atom ([H])", "bond_dissociation_enthalpy_kcal_per_mol": 98.7}
{"bond": "C-H", "radicals_formed": "[CH2]SC(=O)CCC + hydrogen atom ([H])", "bond_dissociation_enthalpy_kcal_per_mol": 95.5}
{"bond": "C-H", "radicals_formed": "CC[CH]C(=O)SC + hydrogen atom ([H])", "bond_dissociation_enthalpy_kcal_per_mol": 92.6}
{"bond": "C-C", "radicals_formed": "methyl radical ([CH3]) + [CH2]CC(=O)SC", "bond_dissociation_enthalpy_kcal_per_mol": 90.0}
{"bond": "C-C", "radicals_formed": "ethyl radical ([CH2]C) + [CH2]C(=O)SC", "bond_dissociation_enthalpy_kcal_per_mol": 84.3}
{"bond": "C-C", "radicals_formed": "[CH2]CC + CS[C]=O", "bond_dissociation_enthalpy_kcal_per_mol": 83.2}
{"bond": "C-S", "radicals_formed": "CCCC(=O)[S] + methyl radical ([CH3])", "bond_dissociation_enthalpy_kcal_per_mol": 77.6}
{"bond": "C-S", "radicals_formed": "CCC[C]=O + C[S]", "bond_dissociation_enthalpy_kcal_per_mol": 75.1}

CCCC(=O)SC[N+](=O)[O-]:

{"bond": "C-H", "radicals_formed": "[CH2]CCC(=O)SC[N+](=O)[O-] + hydrogen atom ([H])", "bond_dissociation_enthalpy_kcal_per_mol": 101.9}
{"bond": "C-H", "radicals_formed": "C[CH]CC(=O)SC[N+](=O)[O-] + hydrogen atom ([H])", "bond_dissociation_enthalpy_kcal_per_mol": 98.5}
{"bond": "C-H", "radicals_formed": "CCCC(=O)S[CH][N+](=O)[O-] + hydrogen atom ([H])", "bond_dissociation_enthalpy_kcal_per_mol": 95.9}
{"bond": "C-H", "radicals_formed": "CC[CH]C(=O)SC[N+](=O)[O-] + hydrogen atom ([H])", "bond_dissociation_enthalpy_kcal_per_mol": 92.7}
{"bond": "C-C", "radicals_formed": "methyl radical ([CH3]) + [CH2]CC(=O)SC[N+](=O)[O-]", "bond_dissociation_enthalpy_kcal_per_mol": 90.2}
{"bond": "C-C", "radicals_formed": "[CH2]CC + O=[C]SC[N+](=O)[O-]", "bond_dissociation_enthalpy_kcal_per_mol": 85.4}
{"bond": "C-C", "radicals_formed": "ethyl radical ([CH2]C) + [CH2]C(=O)SC[N+](=O)[O-]", "bond_dissociation_enthalpy_kcal_per_mol": 84.9}
{"bond": "C-S", "radicals_formed": "CCC[C]=O + O=[N+]([O-])C[S]", "bond_dissociation_enthalpy_kcal_per_mol": 76.1}
{"bond": "C-S", "radicals_formed": "CCCC(=O)[S] + [CH2][N+](=O)[O-]", "bond_dissociation_enthalpy_kcal_per_mol": 74.3}
{"bond": "C-N", "radicals_formed": "[CH2]SC(=O)CCC + O=[N+][O-]", "bond_dissociation_enthalpy_kcal_per_mol": 51.7}